Electron affinities of radicals, calculated (isolated molecules, 298.15 K, ±1.9 kJ/mol)

| radical | anion | electron affinity (kJ/mol) |
| --- | --- | --- |
| [SiH3]C=CC[S] | [SiH3]C=CC[S-] | 223.2 |
| [C]#CC(C=O)C=CO | [C-]#CC(C=O)C=CO | 378.2 |
| C#C[C](C=O)C=CO | C#C[C-](C=O)C=CO | 218.3 |
| C#CC(C=O)C=C[O] | C#CC(C=O)C=C[O-] | 243.8 |
| [C]#CC(C=O)C=Cc1ccccc1 | [C-]#CC(C=O)C=Cc1ccccc1 | 340.0 |
| C#C[C](C=O)C=Cc1ccccc1 | C#C[C-](C=O)C=Cc1ccccc1 | 228.6 |
| [C]#CC=CCC=O | [C-]#CC=CCC=O | 316.5 |
| C#CC=C[CH]C=O | C#CC=C[CH-]C=O | 210.7 |
| [C]#CCC(C=C)C=O | [C-]#CCC(C=C)C=O | 314.7 |
| C#CC[C](C=C)C=O | C#CC[C-](C=C)C=O | 200.4 |